Reaction enthalpies from bond strengths, calculated (isolated molecules, 298.15 K, bond dissociation enthalpies in kJ/mol, ±2 kJ/mol)

CC=NCC(C)=O + water (O) -> acetic acid (CC(=O)O) + CC=NC: ΔH -35.5 kJ/mol
  broken: C-C in CC=NCC(C)=O 298.4, O-H in water (O) 496.4
  formed: C-O in acetic acid (CC(=O)O) 457.5, C-H in CC=NC 372.8

CC=NCCc1ccccc1 + hydrogen fluoride (F) -> fluoromethylbenzene (FCc1ccccc1) + CC=NC: ΔH 65.2 kJ/mol
  broken: C-C in CC=NCCc1ccccc1 281.7, F-H in hydrogen fluoride (F) 570.3
  formed: C-F in fluoromethylbenzene (FCc1ccccc1) 414.0, C-H in CC=NC 372.8